## Electron affinities of radicals (calculated, gas phase, 298.15 K, from a machine-learned potential, ±0.5 kcal/mol)

radical	anion	electron affinity (kcal/mol)
CC[C]1CC(C(F)(F)F)OC1=O	CC[C-]1CC(C(F)(F)F)OC1=O	46.8